Computed enthalpies of homolysis (isolated molecules, 298.15 K, from a machine-learned potential, ±0.02 eV)

**CN(CC(N)=O)C(=O)Cc1ccccc1**

{"bond": "C-N", "radicals_formed": "methyl radical ([CH3]) + NC(=O)C[N]C(=O)Cc1ccccc1", "enthalpy_of_homolysis_ev": 3.892}
{"bond": "C-N", "radicals_formed": "C[N]C(=O)Cc1ccccc1 + [CH2]C(N)=O", "enthalpy_of_homolysis_ev": 3.833}
{"bond": "C-C", "radicals_formed": "[CH2]N(C)C(=O)Cc1ccccc1 + N[C]=O", "enthalpy_of_homolysis_ev": 3.543}
{"bond": "C-N", "radicals_formed": "CN(C[C]=O)C(=O)Cc1ccccc1 + amino radical ([NH2])", "enthalpy_of_homolysis_ev": 4.377}
{"bond": "C-N", "radicals_formed": "C[N]CC(N)=O + O=[C]Cc1ccccc1", "enthalpy_of_homolysis_ev": 3.952}
{"bond": "C-C", "radicals_formed": "CN([C]=O)CC(N)=O + benzyl radical ([CH2]c1ccccc1)", "enthalpy_of_homolysis_ev": 3.281}
{"bond": "C-C", "radicals_formed": "[CH2]C(=O)N(C)CC(N)=O + phenyl radical ([c]1ccccc1)", "enthalpy_of_homolysis_ev": 4.314}
{"bond": "C-H", "radicals_formed": "[CH2]N(CC(N)=O)C(=O)Cc1ccccc1 + hydrogen atom ([H])", "enthalpy_of_homolysis_ev": 4.054}
{"bond": "C-H", "radicals_formed": "CN([CH]C(N)=O)C(=O)Cc1ccccc1 + hydrogen atom ([H])", "enthalpy_of_homolysis_ev": 3.912}
{"bond": "N-H", "radicals_formed": "CN(CC([NH])=O)C(=O)Cc1ccccc1 + hydrogen atom ([H])", "enthalpy_of_homolysis_ev": 4.920}
{"bond": "C-H", "radicals_formed": "CN(CC(N)=O)C(=O)[CH]c1ccccc1 + hydrogen atom ([H])", "enthalpy_of_homolysis_ev": 3.729}
{"bond": "C-H", "radicals_formed": "CN(CC(N)=O)C(=O)Cc1[c]cccc1 + hydrogen atom ([H])", "enthalpy_of_homolysis_ev": 4.875}
{"bond": "C-H", "radicals_formed": "CN(CC(N)=O)C(=O)Cc1c[c]ccc1 + hydrogen atom ([H])", "enthalpy_of_homolysis_ev": 4.886}
{"bond": "C-H", "radicals_formed": "CN(CC(N)=O)C(=O)Cc1cc[c]cc1 + hydrogen atom ([H])", "enthalpy_of_homolysis_ev": 4.903}

**N#CCC1CC1C(F)F**

{"bond": "C-C", "radicals_formed": "[C]#N + [CH2]C1CC1C(F)F", "enthalpy_of_homolysis_ev": 5.124}
{"bond": "C-C", "radicals_formed": "[CH2]C#N + FC(F)C1[CH]C1", "enthalpy_of_homolysis_ev": 4.009}
{"bond": "C-C", "radicals_formed": "N#CCC1[CH]C1 + F[CH]F", "enthalpy_of_homolysis_ev": 4.537}
{"bond": "C-F", "radicals_formed": "N#CCC1CC1[CH]F + fluorine atom ([F])", "enthalpy_of_homolysis_ev": 5.195}
{"bond": "C-H", "radicals_formed": "N#C[CH]C1CC1C(F)F + hydrogen atom ([H])", "enthalpy_of_homolysis_ev": 3.913}
{"bond": "C-H", "radicals_formed": "N#CC[C]1CC1C(F)F + hydrogen atom ([H])", "enthalpy_of_homolysis_ev": 4.711}
{"bond": "C-H", "radicals_formed": "N#CCC1[CH]C1C(F)F + hydrogen atom ([H])", "enthalpy_of_homolysis_ev": 4.789}
{"bond": "C-H", "radicals_formed": "N#CCC1C[C]1C(F)F + hydrogen atom ([H])", "enthalpy_of_homolysis_ev": 4.782}
{"bond": "C-H", "radicals_formed": "N#CCC1CC1[C](F)F + hydrogen atom ([H])", "enthalpy_of_homolysis_ev": 4.364}

**OC1CCCCNC1**

{"bond": "C-O", "radicals_formed": "hydroxyl radical ([OH]) + [CH]1CCCCNC1", "enthalpy_of_homolysis_ev": 4.172}
{"bond": "O-H", "radicals_formed": "[O]C1CCCCNC1 + hydrogen atom ([H])", "enthalpy_of_homolysis_ev": 4.666}
{"bond": "C-H", "radicals_formed": "O[C]1CCCCNC1 + hydrogen atom ([H])", "enthalpy_of_homolysis_ev": 4.148}
{"bond": "C-H", "radicals_formed": "OC1[CH]CCCNC1 + hydrogen atom ([H])", "enthalpy_of_homolysis_ev": 4.228}
{"bond": "C-H", "radicals_formed": "OC1C[CH]CCNC1 + hydrogen atom ([H])", "enthalpy_of_homolysis_ev": 4.254}
{"bond": "C-H", "radicals_formed": "OC1CC[CH]CNC1 + hydrogen atom ([H])", "enthalpy_of_homolysis_ev": 4.170}
{"bond": "C-H", "radicals_formed": "OC1CCC[CH]NC1 + hydrogen atom ([H])", "enthalpy_of_homolysis_ev": 3.926}
{"bond": "N-H", "radicals_formed": "OC1CCCC[N]C1 + hydrogen atom ([H])", "enthalpy_of_homolysis_ev": 4.164}
{"bond": "C-H", "radicals_formed": "OC1[CH]NCCCC1 + hydrogen atom ([H])", "enthalpy_of_homolysis_ev": 4.054}

**CS(=O)(=O)c1cccc(C(=O)NCCN)c1**

{"bond": "C-S", "radicals_formed": "methyl radical ([CH3]) + NCCNC(=O)c1cccc([S](=O)=O)c1", "enthalpy_of_homolysis_ev": 3.117}
{"bond": "C-S", "radicals_formed": "C[S](=O)=O + NCCNC(=O)c1c[c]ccc1", "enthalpy_of_homolysis_ev": 3.611}
{"bond": "C-C", "radicals_formed": "CS(=O)(=O)c1c[c]ccc1 + NCCN[C]=O", "enthalpy_of_homolysis_ev": 4.422}
{"bond": "C-N", "radicals_formed": "CS(=O)(=O)c1cccc([C]=O)c1 + [NH]CCN", "enthalpy_of_homolysis_ev": 4.293}
{"bond": "C-N", "radicals_formed": "CS(=O)(=O)c1cccc(C([NH])=O)c1 + [CH2]CN", "enthalpy_of_homolysis_ev": 4.258}
{"bond": "C-C", "radicals_formed": "[CH2]NC(=O)c1cccc(S(C)(=O)=O)c1 + [CH2]N", "enthalpy_of_homolysis_ev": 3.382}
{"bond": "C-N", "radicals_formed": "[CH2]CNC(=O)c1cccc(S(C)(=O)=O)c1 + amino radical ([NH2])", "enthalpy_of_homolysis_ev": 3.842}
{"bond": "C-H", "radicals_formed": "[CH2]S(=O)(=O)c1cccc(C(=O)NCCN)c1 + hydrogen atom ([H])", "enthalpy_of_homolysis_ev": 4.523}
{"bond": "C-H", "radicals_formed": "CS(=O)(=O)c1[c]ccc(C(=O)NCCN)c1 + hydrogen atom ([H])", "enthalpy_of_homolysis_ev": 4.964}
{"bond": "C-H", "radicals_formed": "CS(=O)(=O)c1c[c]cc(C(=O)NCCN)c1 + hydrogen atom ([H])", "enthalpy_of_homolysis_ev": 4.909}
{"bond": "C-H", "radicals_formed": "CS(=O)(=O)c1cc[c]c(C(=O)NCCN)c1 + hydrogen atom ([H])", "enthalpy_of_homolysis_ev": 4.915}
{"bond": "N-H", "radicals_formed": "CS(=O)(=O)c1cccc(C(=O)[N]CCN)c1 + hydrogen atom ([H])", "enthalpy_of_homolysis_ev": 4.663}
{"bond": "C-H", "radicals_formed": "CS(=O)(=O)c1cccc(C(=O)N[CH]CN)c1 + hydrogen atom ([H])", "enthalpy_of_homolysis_ev": 3.986}
{"bond": "C-H", "radicals_formed": "CS(=O)(=O)c1cccc(C(=O)NC[CH]N)c1 + hydrogen atom ([H])", "enthalpy_of_homolysis_ev": 4.034}
{"bond": "N-H", "radicals_formed": "CS(=O)(=O)c1cccc(C(=O)NCC[NH])c1 + hydrogen atom ([H])", "enthalpy_of_homolysis_ev": 4.364}
{"bond": "C-H", "radicals_formed": "CS(=O)(=O)c1[c]c(C(=O)NCCN)ccc1 + hydrogen atom ([H])", "enthalpy_of_homolysis_ev": 4.899}

**CC(=O)NCCCCO**

{"bond": "C-C", "radicals_formed": "methyl radical ([CH3]) + O=[C]NCCCCO", "enthalpy_of_homolysis_ev": 3.885}
{"bond": "C-N", "radicals_formed": "acetyl radical (C[C]=O) + [NH]CCCCO", "enthalpy_of_homolysis_ev": 4.249}
{"bond": "C-N", "radicals_formed": "CC([NH])=O + [CH2]CCCO", "enthalpy_of_homolysis_ev": 4.310}
{"bond": "C-C", "radicals_formed": "[CH2]NC(C)=O + [CH2]CCO", "enthalpy_of_homolysis_ev": 3.761}
{"bond": "C-C", "radicals_formed": "[CH2]CNC(C)=O + [CH2]CO", "enthalpy_of_homolysis_ev": 4.053}
{"bond": "C-C", "radicals_formed": "[CH2]CCNC(C)=O + [CH2]O", "enthalpy_of_homolysis_ev": 3.889}
{"bond": "C-O", "radicals_formed": "[CH2]CCCNC(C)=O + hydroxyl radical ([OH])", "enthalpy_of_homolysis_ev": 4.227}
{"bond": "C-H", "radicals_formed": "[CH2]C(=O)NCCCCO + hydrogen atom ([H])", "enthalpy_of_homolysis_ev": 4.395}
{"bond": "N-H", "radicals_formed": "CC(=O)[N]CCCCO + hydrogen atom ([H])", "enthalpy_of_homolysis_ev": 4.694}
{"bond": "C-H", "radicals_formed": "CC(=O)N[CH]CCCO + hydrogen atom ([H])", "enthalpy_of_homolysis_ev": 4.074}
{"bond": "C-H", "radicals_formed": "CC(=O)NC[CH]CCO + hydrogen atom ([H])", "enthalpy_of_homolysis_ev": 4.297}
{"bond": "C-H", "radicals_formed": "CC(=O)NCC[CH]CO + hydrogen atom ([H])", "enthalpy_of_homolysis_ev": 4.270}
{"bond": "C-H", "radicals_formed": "CC(=O)NCCC[CH]O + hydrogen atom ([H])", "enthalpy_of_homolysis_ev": 4.025}
{"bond": "O-H", "radicals_formed": "CC(=O)NCCCC[O] + hydrogen atom ([H])", "enthalpy_of_homolysis_ev": 4.683}

**CCc1cc(SC)oc1C**

{"bond": "C-C", "radicals_formed": "methyl radical ([CH3]) + [CH2]c1cc(SC)oc1C", "enthalpy_of_homolysis_ev": 3.377}
{"bond": "C-C", "radicals_formed": "ethyl radical ([CH2]C) + CSc1c[c]c(C)o1", "enthalpy_of_homolysis_ev": 4.716}
{"bond": "C-S", "radicals_formed": "CCc1c[c]oc1C + C[S]", "enthalpy_of_homolysis_ev": 4.059}
{"bond": "C-S", "radicals_formed": "CCc1cc([S])oc1C + methyl radical ([CH3])", "enthalpy_of_homolysis_ev": 2.524}
{"bond": "C-C", "radicals_formed": "CCc1[c]oc(SC)c1 + methyl radical ([CH3])", "enthalpy_of_homolysis_ev": 4.871}
{"bond": "C-H", "radicals_formed": "[CH2]Cc1cc(SC)oc1C + hydrogen atom ([H])", "enthalpy_of_homolysis_ev": 4.406}
{"bond": "C-H", "radicals_formed": "C[CH]c1cc(SC)oc1C + hydrogen atom ([H])", "enthalpy_of_homolysis_ev": 3.824}
{"bond": "C-H", "radicals_formed": "CCc1[c]c(SC)oc1C + hydrogen atom ([H])", "enthalpy_of_homolysis_ev": 5.187}
{"bond": "C-H", "radicals_formed": "[CH2]Sc1cc(CC)c(C)o1 + hydrogen atom ([H])", "enthalpy_of_homolysis_ev": 4.142}
{"bond": "C-H", "radicals_formed": "[CH2]c1oc(SC)cc1CC + hydrogen atom ([H])", "enthalpy_of_homolysis_ev": 3.699}

**Cc1cc2cccc(C(=O)O)c2[nH]1**

{"bond": "C-C", "radicals_formed": "methyl radical ([CH3]) + O=C(O)c1cccc2c[c][nH]c12", "enthalpy_of_homolysis_ev": 4.851}
{"bond": "C-C", "radicals_formed": "Cc1cc2ccc[c]c2[nH]1 + O=[C]O", "enthalpy_of_homolysis_ev": 4.888}
{"bond": "C-O", "radicals_formed": "Cc1cc2cccc([C]=O)c2[nH]1 + hydroxyl radical ([OH])", "enthalpy_of_homolysis_ev": 4.777}
{"bond": "C-H", "radicals_formed": "[CH2]c1cc2cccc(C(=O)O)c2[nH]1 + hydrogen atom ([H])", "enthalpy_of_homolysis_ev": 3.781}
{"bond": "C-H", "radicals_formed": "Cc1[c]c2cccc(C(=O)O)c2[nH]1 + hydrogen atom ([H])", "enthalpy_of_homolysis_ev": 5.208}
{"bond": "C-H", "radicals_formed": "Cc1cc2[c]ccc(C(=O)O)c2[nH]1 + hydrogen atom ([H])", "enthalpy_of_homolysis_ev": 4.894}
{"bond": "C-H", "radicals_formed": "Cc1cc2c[c]cc(C(=O)O)c2[nH]1 + hydrogen atom ([H])", "enthalpy_of_homolysis_ev": 4.915}
{"bond": "C-H", "radicals_formed": "Cc1cc2cc[c]c(C(=O)O)c2[nH]1 + hydrogen atom ([H])", "enthalpy_of_homolysis_ev": 4.951}
{"bond": "O-H", "radicals_formed": "Cc1cc2cccc(C([O])=O)c2[nH]1 + hydrogen atom ([H])", "enthalpy_of_homolysis_ev": 4.816}
{"bond": "N-H", "radicals_formed": "CC1=Cc2cccc(C(=O)O)c2[N]1 + hydrogen atom ([H])", "enthalpy_of_homolysis_ev": 4.077}

**CC(=O)OCCC(C)O**

{"bond": "C-C", "radicals_formed": "methyl radical ([CH3]) + CC(O)CCO[C]=O", "enthalpy_of_homolysis_ev": 4.135}
{"bond": "C-O", "radicals_formed": "acetyl radical (C[C]=O) + CC(O)CC[O]", "enthalpy_of_homolysis_ev": 4.425}
{"bond": "C-O", "radicals_formed": "CC([O])=O + [CH2]CC(C)O", "enthalpy_of_homolysis_ev": 3.970}
{"bond": "C-C", "radicals_formed": "[CH2]OC(C)=O + [CH2]C(C)O", "enthalpy_of_homolysis_ev": 4.040}
{"bond": "C-C", "radicals_formed": "[CH2]COC(C)=O + C[CH]O", "enthalpy_of_homolysis_ev": 3.922}
{"bond": "C-C", "radicals_formed": "CC(=O)OCC[CH]O + methyl radical ([CH3])", "enthalpy_of_homolysis_ev": 3.848}
{"bond": "C-O", "radicals_formed": "C[CH]CCOC(C)=O + hydroxyl radical ([OH])", "enthalpy_of_homolysis_ev": 4.286}
{"bond": "C-H", "radicals_formed": "[CH2]C(=O)OCCC(C)O + hydrogen atom ([H])", "enthalpy_of_homolysis_ev": 4.275}
{"bond": "C-H", "radicals_formed": "CC(=O)O[CH]CC(C)O + hydrogen atom ([H])", "enthalpy_of_homolysis_ev": 4.356}
{"bond": "C-H", "radicals_formed": "CC(=O)OC[CH]C(C)O + hydrogen atom ([H])", "enthalpy_of_homolysis_ev": 4.402}
{"bond": "C-H", "radicals_formed": "C[C](O)CCOC(C)=O + hydrogen atom ([H])", "enthalpy_of_homolysis_ev": 4.096}
{"bond": "C-H", "radicals_formed": "[CH2]C(O)CCOC(C)=O + hydrogen atom ([H])", "enthalpy_of_homolysis_ev": 4.457}
{"bond": "O-H", "radicals_formed": "CC(=O)OCCC(C)[O] + hydrogen atom ([H])", "enthalpy_of_homolysis_ev": 4.713}